**Conformers (calculated, gas phase, atoms numbered as in the SMILES, hydrogens last, from a machine-learned potential, ±0.4 kJ/mol)**

**CC(=O)O[C@H]1C[C@H](C(=O)O)OC1=O**

conformer: shape, ΔE (kJ/mol)
1: C1-C2-O4-C5 178°; C2-O4-C5-C6 80°; C6-C7-C8-O9 -84°; C7-C8-O10-H21 -176°, 0.00
2: C1-C2-O4-C5 -176°; C2-O4-C5-C6 -68°; C6-C7-C8-O9 -78°; C7-C8-O10-H21 -176°, 1.13
3: C1-C2-O4-C5 -178°; C2-O4-C5-C6 -67°; C6-C7-C8-O9 54°; C7-C8-O10-H21 1°, 3.00
4: C1-C2-O4-C5 -177°; C2-O4-C5-C6 -65°; C6-C7-C8-O9 -97°; C7-C8-O10-H21 -177°, 3.92
5: C1-C2-O4-C5 -178°; C2-O4-C5-C6 -69°; C6-C7-C8-O9 50°; C7-C8-O10-H21 2°, 4.49

**Cc1ccc(CC(=C=O)C=O)cc1**

1: C4-C5-C6-C7 -86°; C5-C6-C7-C8 -1°; C6-C7-C10-O11 0°, 0.00
2: C4-C5-C6-C7 85°; C5-C6-C7-C8 1°; C6-C7-C10-O11 0°, 0.05
3: C4-C5-C6-C7 -79°; C5-C6-C7-C8 -90°; C6-C7-C10-O11 2°, 1.17
4: C4-C5-C6-C7 50°; C5-C6-C7-C8 -120°; C6-C7-C10-O11 -180°, 11.46
5: C4-C5-C6-C7 107°; C5-C6-C7-C8 -79°; C6-C7-C10-O11 -177°, 13.81